**Conformers, calculated (gas phase, atoms numbered as in the SMILES, hydrogens last, machine-learned potential, ±0.1 kcal/mol)**

CCN(Oc1ccccc1)C(=O)O

conformer: shape, ΔE (kcal/mol)
1: C1-C2-N3-O4 -65°; C2-N3-O4-C5 -107°; N3-O4-C5-C6 -179°; C2-N3-C11-O12 23°; N3-C11-O13-H24 -176°, 0.00
2: C1-C2-N3-O4 -70°; C2-N3-O4-C5 117°; N3-O4-C5-C6 -174°; C2-N3-C11-O12 -26°; N3-C11-O13-H24 175°, 0.10
3: C1-C2-N3-O4 -63°; C2-N3-O4-C5 -96°; N3-O4-C5-C6 -13°; C2-N3-C11-O12 31°; N3-C11-O13-H24 9°, 0.42
4: C1-C2-N3-O4 -65°; C2-N3-O4-C5 -109°; N3-O4-C5-C6 -8°; C2-N3-C11-O12 -157°; N3-C11-O13-H24 175°, 1.23
5: C1-C2-N3-O4 68°; C2-N3-O4-C5 -120°; N3-O4-C5-C6 -5°; C2-N3-C11-O12 -154°; N3-C11-O13-H24 175°, 1.30

CC(=O)O[C@H]1COC(=O)[C@H]1Cl

1: C1-C2-O4-C5 178°; C2-O4-C5-C6 176°, 0.00
2: C1-C2-O4-C5 179°; C2-O4-C5-C6 81°, 0.66
3: C1-C2-O4-C5 179°; C2-O4-C5-C6 74°, 1.32
4: C1-C2-O4-C5 -177°; C2-O4-C5-C6 -59°, 3.65

C[C@H]1C[C@H](Cc2cscc2NC(=O)[C@@H]2CC[C@H](CCO)CC2)S1

1: C3-C4-C5-C6 -173°; C4-C5-C6-C7 -91°; C9-C10-N11-C12 -11°; C10-N11-C12-O13 -7°; N11-C12-C14-C15 -74°; C12 on C14 axial; C18 on C17 equatorial, 0.00
2: C3-C4-C5-C6 70°; C4-C5-C6-C7 -101°; C9-C10-N11-C12 3°; C10-N11-C12-O13 1°; N11-C12-C14-C15 -120°; C12 on C14 equatorial; C18 on C17 axial, 1.54
3: C3-C4-C5-C6 -171°; C4-C5-C6-C7 100°; C9-C10-N11-C12 -7°; C10-N11-C12-O13 4°; N11-C12-C14-C15 -144°; C12 on C14 equatorial; C18 on C17 axial, 2.87
4: C3-C4-C5-C6 -176°; C4-C5-C6-C7 -94°; C9-C10-N11-C12 -8°; C10-N11-C12-O13 -3°; N11-C12-C14-C15 -129°; C12 on C14 equatorial; C18 on C17 axial, 3.94

C[C@H]1C[C@@H](Cc2cscc2NC(=O)[C@@H]2CC[C@H](CCO)CC2)S1

1: C3-C4-C5-C6 -63°; C4-C5-C6-C7 -81°; C9-C10-N11-C12 5°; C10-N11-C12-O13 -1°; N11-C12-C14-C15 -47°; C12 on C14 axial; C18 on C17 equatorial, 0.00
2: C3-C4-C5-C6 -65°; C4-C5-C6-C7 -81°; C9-C10-N11-C12 -4°; C10-N11-C12-O13 1°; N11-C12-C14-C15 -158°; C12 on C14 equatorial; C18 on C17 axial, 1.99
3: C3-C4-C5-C6 172°; C4-C5-C6-C7 -108°; C9-C10-N11-C12 -124°; C10-N11-C12-O13 -1°; N11-C12-C14-C15 -143°; C12 on C14 equatorial; C18 on C17 axial, 2.19
4: C3-C4-C5-C6 -68°; C4-C5-C6-C7 109°; C9-C10-N11-C12 120°; C10-N11-C12-O13 3°; N11-C12-C14-C15 166°; C12 on C14 axial; C18 on C17 equatorial, 3.02
5: C3-C4-C5-C6 -70°; C4-C5-C6-C7 100°; C9-C10-N11-C12 0°; C10-N11-C12-O13 0°; N11-C12-C14-C15 -124°, 4.66

CCCN(C)Cc1ccccc1O

1: C1-C2-C3-N4 57°; C2-C3-N4-C5 66°; C3-N4-C6-C7 68°; N4-C6-C7-C8 -136°; C11-C12-O13-H30 162°; hydrogen bond O13-H···N4 1.84 Å, 0.00
2: C1-C2-C3-N4 175°; C2-C3-N4-C5 72°; C3-N4-C6-C7 67°; N4-C6-C7-C8 -139°; C11-C12-O13-H30 164°; hydrogen bond O13-H···N4 1.82 Å, 0.20
3: C1-C2-C3-N4 -57°; C2-C3-N4-C5 170°; C3-N4-C6-C7 172°; N4-C6-C7-C8 139°; C11-C12-O13-H30 -164°; hydrogen bond O13-H···N4 1.81 Å, 0.45
4: C1-C2-C3-N4 177°; C2-C3-N4-C5 -163°; C3-N4-C6-C7 -169°; N4-C6-C7-C8 -138°; C11-C12-O13-H30 163°; hydrogen bond O13-H···N4 1.82 Å, 0.66
5: C1-C2-C3-N4 178°; C2-C3-N4-C5 -65°; C3-N4-C6-C7 61°; N4-C6-C7-C8 -136°; C11-C12-O13-H30 163°; hydrogen bond O13-H···N4 1.83 Å, 1.14

CC(=O)c1cccc(-c2ccccc2)n1

1: C1-C2-C4-C5 -179°; C7-C8-C9-C10 -153°, 0.00
2: C1-C2-C4-C5 10°; C7-C8-C9-C10 -24°, 5.30